# Calculated tautomers (isolated molecules, 298.15 K, machine-learned potential, ±0.03 eV)

| tautomer A | tautomer B | ΔH (A to B) (eV) | ΔG (A to B) (eV) | B at equilibrium (%) |
| --- | --- | --- | --- | --- |
| CC(C)=C1Nc2ccc(C(C)(C)C)cc2N1 | CC(C)c1nc2ccc(C(C)(C)C)cc2[nH]1 | -0.897 | -0.851 | >99 |
| CC(C)c1nc2cc(C(C)(C)C)ccc2[nH]1 | CC(C)c1nc2ccc(C(C)(C)C)cc2[nH]1 | -0.003 | 0.000 | 50 |
| CC(C)c1ccc2c(c1)=NC(=CO)N=2 | CC(C)c1ccc2nc(C=O)[nH]c2c1 | -1.016 | -1.024 | >99 |
| CC(C)c1ccc2c(c1)=NC(C=O)N=2 | CC(C)c1ccc2nc(C=O)[nH]c2c1 | -1.504 | -1.478 | >99 |
| CC(C)c1ccc2[nH]c(C=O)nc2c1 | CC(C)c1ccc2nc(C=O)[nH]c2c1 | -0.010 | -0.008 | 58 |